Calculated geometry of CC(=O)NNc1cccnn1, C6H8N4O (gas phase, Å, at the energy minimum):

Rotational constants (GHz): 3.128, 0.588, 0.517

19
CC(=O)NNc1cccnn1
C -3.0527 1.4983 1.1551
C -1.6004 1.2118 1.4071
O -1.1257 1.0496 2.5221
N -0.8095 1.1992 0.3032
N 0.5242 0.8218 0.4966
C 0.9759 -0.1812 -0.3439
C 2.1798 -0.8492 -0.0536
C 2.5950 -1.7755 -0.9675
C 1.8025 -1.9676 -2.1112
N 0.6822 -1.3073 -2.3366
N 0.2606 -0.4076 -1.4387
H -3.6440 0.7174 1.6264
H -3.2898 1.5492 0.0951
H -3.3097 2.4448 1.6250
H -1.1555 0.9794 -0.6188
H 0.6546 0.6688 1.4921
H 2.7311 -0.6281 0.8490
H 3.5017 -2.3447 -0.8261
H 2.0797 -2.6791 -2.8752